Distorted molecules: computed positions (bohr) and forces (hartree/bohr, ±0.00018); atoms in the order of the SMILES, hydrogens last

CC/C(N)=N/C

Energy above the relaxed shape: 0.0120 hartree

C1: at (2.468, 2.505, 2.344); force (0.0340, 0.0044, -0.0251)
C2: at (2.638, -0.022, 0.848); force (-0.0016, 0.0254, -0.0192)
C3: at (0.091, -0.680, -0.277); force (-0.0053, -0.0090, -0.0143)
N4: at (-1.731, -1.610, 1.418); force (0.0744, 0.0089, 0.0171)
N5: at (-0.243, -0.467, -2.697); force (-0.0025, -0.0070, 0.0284)
C6: at (-2.737, -1.243, -3.586); force (0.0007, 0.0668, -0.0289)
H7: at (1.891, 4.094, 1.121); force (0.0007, -0.0103, 0.0021)
H8: at (1.169, 2.399, 3.845); force (-0.0148, -0.0019, 0.0219)
H9: at (4.377, 3.024, 3.077); force (-0.0159, -0.0055, -0.0019)
H10: at (3.364, -1.517, 2.044); force (-0.0008, -0.0039, 0.0020)
H11: at (3.933, 0.244, -0.809); force (-0.0111, -0.0045, 0.0173)
H12: at (-1.329, -1.189, 3.255); force (-0.0101, -0.0045, -0.0116)
H13: at (-3.456, -1.571, 0.892); force (-0.0507, 0.0027, -0.0115)
H14: at (-4.307, -0.024, -2.824); force (0.0131, -0.0088, -0.0032)
H15: at (-3.178, -3.099, -3.219); force (-0.0075, -0.0468, 0.0103)
H16: at (-2.753, -0.916, -5.671); force (-0.0026, -0.0060, 0.0166)

C=C[C@H]1C=CCC[C@@H]1c1ccc(OC)cc1

Energy above the relaxed shape: 0.0188 hartree

C1: at (-4.467, 2.324, -3.327); force (0.0152, 0.0100, 0.0159)
C2: at (-4.627, 1.363, -0.999); force (-0.0134, -0.0118, -0.0164)
C3: at (-3.140, 2.194, 1.200); force (0.0424, -0.0091, 0.0049)
C4: at (-4.806, 2.923, 3.292); force (-0.0213, 0.0138, 0.0558)
C5: at (-4.507, 2.293, 5.822); force (-0.0130, 0.0121, -0.0697)
C6: at (-2.377, 0.732, 6.663); force (0.0355, 0.0322, -0.0022)
C7: at (-0.223, 0.636, 4.691); force (-0.0079, 0.0017, 0.0149)
C8: at (-1.244, 0.034, 2.140); force (-0.0373, -0.0134, -0.0348)
C9: at (0.710, -0.455, 0.121); force (0.0021, 0.0114, 0.0200)
C10: at (2.557, 1.363, -0.427); force (0.0042, -0.0072, -0.0104)
C11: at (4.415, 0.921, -2.208); force (0.0049, 0.0086, 0.0043)
C12: at (4.481, -1.432, -3.400); force (0.0181, -0.0008, -0.0120)
O13: at (6.429, -1.698, -5.094); force (-0.0001, 0.0094, 0.0026)
C14: at (6.610, -3.975, -6.390); force (0.0107, -0.0107, -0.0292)
C15: at (2.754, -3.304, -2.848); force (-0.0113, -0.0054, -0.0036)
C16: at (0.835, -2.733, -1.076); force (0.0128, -0.0207, -0.0223)
H17: at (-3.124, 3.851, -3.660); force (-0.0043, -0.0035, -0.0030)
H18: at (-5.567, 1.649, -4.867); force (-0.0069, -0.0041, -0.0085)
H19: at (-5.968, -0.174, -0.663); force (0.0031, 0.0028, 0.0008)
H20: at (-1.895, 3.788, 0.581); force (-0.0109, -0.0062, 0.0057)
H21: at (-6.435, 4.136, 2.790); force (0.0101, -0.0078, 0.0037)
H22: at (-5.926, 2.965, 7.099); force (-0.0030, 0.0003, 0.0079)
H23: at (-1.640, 1.580, 8.392); force (0.0021, -0.0039, 0.0032)
H24: at (-2.884, -1.119, 7.071); force (-0.0147, -0.0358, 0.0107)
H25: at (0.732, 2.429, 4.610); force (0.0042, 0.0111, 0.0014)
H26: at (1.185, -0.740, 5.248); force (0.0023, -0.0049, 0.0016)
H27: at (-2.452, -1.740, 2.244); force (0.0127, 0.0175, 0.0021)
H28: at (2.566, 3.135, 0.517); force (-0.0023, 0.0124, 0.0078)
H29: at (5.880, 2.356, -2.641); force (-0.0127, -0.0136, 0.0022)
H30: at (6.868, -5.554, -5.148); force (0.0029, -0.0094, 0.0111)
H31: at (4.945, -4.387, -7.545); force (-0.0019, 0.0040, 0.0009)
H32: at (8.266, -3.941, -7.722); force (-0.0153, 0.0071, 0.0170)
H33: at (2.781, -5.134, -3.865); force (-0.0009, 0.0157, 0.0117)
H34: at (-0.539, -4.192, -0.764); force (-0.0061, -0.0018, 0.0059)